Computed geometry of F[C@@H]1C[C@H]1/C=C\c1ccc(Cl)cc1, C11H10ClF (gas phase, Å, at the energy minimum)

Rotational constants (GHz): 1.478, 0.303, 0.260

23
C11H10ClF
C -0.9069 0.4991 1.6706
Cl 3.9712 -1.7005 -2.7177
C -1.7818 0.3970 0.4884
C -1.4280 -0.0259 -0.7345
H -0.8590 -1.8835 -2.5546
C 1.0812 0.1939 -0.7222
H -0.0142 -0.1107 1.6718
C -0.7390 1.8102 2.3739
H -1.0408 0.2485 3.8773
H 1.0191 1.0029 -0.0087
C -0.0872 -0.4177 -1.1894
C 2.3301 -0.1968 -1.1885
H -1.2274 2.6937 1.9912
H 1.3608 -2.5942 -3.3813
H -2.5871 0.8597 3.1100
C 1.2748 -1.8185 -2.6351
C 2.4172 -1.2072 -2.1359
H 3.2286 0.2831 -0.8299
H -2.8217 0.6633 0.6428
C 0.0340 -1.4141 -2.1640
H -2.2132 -0.1155 -1.4763
C -1.5154 0.7418 3.0435
F 0.5047 2.0911 2.8684